**Bonds broken and formed (computed, gas phase, 298.15 K, bond dissociation enthalpies in kcal/mol, ±0.6 kcal/mol)**

COC(=O)C1CCC(=O)C(C(F)(F)F)C1 + hydrogen ([H][H]) -> methane (C) + O=C(O)C1CCC(=O)C(C(F)(F)F)C1; broken C-O in COC(=O)C1CCC(=O)C(C(F)(F)F)C1 88.7, H-H in hydrogen ([H][H]) 104.1; formed C-H in methane (C) 104.7, O-H in O=C(O)C1CCC(=O)C(C(F)(F)F)C1 110.2; ΔH 192.8 - 214.9 = -22.1 kcal/mol